Calculated vibrations (gas phase, harmonic)

CC(C)[C@H](Br)CC(=O)O, C6H11BrO2

Frequencies (harmonic, cm-1): 36, 48, 93, 141, 178, 219, 229, 240, 277, 340, 394, 478, 533, 536, 606, 664, 723, 794, 898, 930, 937, 977, 1001, 1092, 1113, 1144, 1154, 1215, 1226, 1240, 1311, 1345, 1366, 1383, 1410, 1424, 1427, 1468, 1495, 1502, 1514, 1518, 1813, 3031, 3038, 3042, 3068, 3114, 3115, 3118, 3119, 3123, 3134, 3765
Zero-point energy: 4.532 eV
Entropy at 298.15 K (vibrations below 60 cm^-1 counted as 60): 434.1 J/(mol K)
Rotational constants (GHz): 1.544, 0.672, 0.557

CS(=O)(=O)[C@H]1CCC[C@H]2CCN[C@@]21NCCOc1ccccn1, C16H25N3O3S

Frequencies (harmonic, cm-1): 23, 29, 37, 62, 70, 97, 116, 124, 146, 166, 179, 186, 228, 234, 244, 261, 270, 297, 309, 326, 359, 389, 405, 419, 439, 442, 456, 483, 489, 501, 504, 536, 539, 567, 610, 619, 628, 666, 707, 736, 749, 794, 817, 822, 834, 863, 875, 878, 902, 907, 913, 925, 952, 971, 980, 982, 986, 996, 1004, 1005, 1011, 1056, 1062, 1076, 1088, 1094, 1107, 1123, 1128, 1138, 1144, 1153, 1160, 1168, 1174, 1205, 1218, 1245, 1247, 1270, 1282, 1293, 1305, 1316, 1318, 1322, 1331, 1346, 1348, 1350, 1352, 1360, 1370, 1378, 1381, 1405, 1414, 1421, 1450, 1458, 1467, 1477, 1480, 1482, 1491, 1496, 1503, 1504, 1521, 1522, 1536, 1620, 1649, 2981, 3013, 3027, 3031, 3031, 3039, 3049, 3054, 3061, 3064, 3075, 3083, 3088, 3101, 3103, 3114, 3157, 3163, 3176, 3190, 3192, 3213, 3219, 3586, 3612
Zero-point energy: 11.177 eV
Entropy at 298.15 K (vibrations below 60 cm^-1 counted as 60): 627.7 J/(mol K)
Rotational constants (GHz): 0.371, 0.157, 0.136